Geometry, computed (isolated molecules, Å, at the energy minimum)

23
C8H11NO3
H -0.2950 2.1190 1.0501
C 0.8031 0.1723 -0.6563
C -1.4842 0.3796 0.5783
O 1.2371 0.1583 1.6845
H -1.1476 0.0636 -1.5070
C -0.7659 -1.7404 -0.4987
C -1.5382 2.5832 -0.5610
H 3.5419 -0.2586 -0.3554
H -1.9960 2.2853 1.4493
H 3.4770 -0.9389 1.2933
H -1.1883 -0.0640 1.5260
H 1.2478 -0.3019 -1.5295
H -2.5342 0.1489 0.4068
C -0.6684 -0.2359 -0.5708
H 0.8692 1.2513 -0.8143
C 2.9448 -0.8337 0.3536
N -1.7079 3.0821 -1.5904
H -2.0068 -3.1336 -0.4989
O 0.1689 -2.4930 -0.3932
O -2.0394 -2.1704 -0.5604
C 1.6261 -0.1540 0.5775
C -1.3033 1.8920 0.7070
H 2.7592 -1.8114 -0.0905
SMILES: CC(=O)C[C@H](CCC#N)C(=O)O

22
C7H11FO3
H 2.2069 3.1723 -0.2295
C -0.0280 -0.3015 -1.6380
C 0.0462 0.8627 -0.6518
H -2.5879 -1.3076 2.5123
H -1.0554 -0.6600 -1.6816
C 1.3298 1.6369 -0.8268
O 1.3620 2.7407 -0.0506
C -0.1179 0.4538 0.8135
C -1.4700 -0.1728 1.0888
C 0.8753 -1.4709 -1.3279
H 0.9210 -2.1580 -2.1704
O -2.4228 0.0404 0.3722
C -1.5544 -1.0494 2.3058
H -0.7665 1.5559 -0.8795
H -0.0454 1.3369 1.4530
F 0.3636 -2.1970 -0.2442
H -0.9760 -1.9542 2.1149
H 0.6690 -0.2304 1.1298
H 1.8829 -1.1576 -1.0632
H -1.1070 -0.5511 3.1659
O 2.2379 1.3460 -1.5626
H 0.2366 0.0649 -2.6301
SMILES: CC(=O)C[C@H](CCF)C(=O)O

21
C6H11NO3
O -0.5951 -1.4141 -1.6059
C -2.0266 -2.5460 -0.0784
C 0.0559 0.7517 0.0034
H -0.2205 0.9754 -1.0323
H 1.5613 -0.7196 -0.4106
H -1.6701 -2.9979 0.8470
O -1.0835 2.2352 1.5175
C -0.1413 2.0436 0.7943
H -1.8297 0.0894 0.7939
C -1.1050 -1.4353 -0.5050
N 2.3314 1.2434 -0.7731
H 2.1516 1.1294 -1.7629
H -2.0903 -3.2955 -0.8604
H 1.4960 2.6029 0.0206
C 1.5145 0.2924 -0.0073
H -0.4753 -0.7932 1.4246
H 1.8948 0.2699 1.0154
C -0.8674 -0.3394 0.5095
H 3.3170 1.0737 -0.6281
O 0.7998 2.9733 0.6132
H -3.0176 -2.1394 0.1247
SMILES: CC(=O)C[C@H](CN)C(=O)O

31
C12H13NO5
C 2.9106 0.3314 -1.5168
H 0.6719 -0.9687 -0.9018
H -1.0516 0.9918 -1.6147
C 0.9892 -1.7677 1.0337
H 0.8820 1.4553 -0.1027
C -0.9676 0.5964 0.4931
C 2.6502 -0.4946 -0.2706
C 4.3443 0.7132 -1.7680
H 3.1237 -1.4674 -0.4297
H -3.6974 0.0880 2.4664
O 2.0158 0.6521 -2.2668
H -3.5422 0.8859 -1.7234
C -3.7257 0.4824 0.3677
C -1.7151 0.3367 1.6414
H -1.2052 0.1692 2.5796
C -1.6302 0.7912 -0.7218
O -5.7992 0.2567 1.3499
C -3.0139 0.7349 -0.7957
C -3.1021 0.2816 1.5884
H 4.9772 -0.1744 -1.7643
O -5.7159 0.5577 -0.7930
H 3.1662 -0.0373 0.5778
C 1.1602 -0.6596 0.0229
H 4.4295 1.2291 -2.7186
O 0.8127 -1.6225 2.2155
H 1.0133 -3.6307 1.1714
C 0.5349 0.6403 0.5313
O 1.0995 -2.9828 0.4603
H 4.6944 1.3611 -0.9636
N -5.1907 0.4281 0.3034
H 0.8810 0.8226 1.5486
SMILES: CC(=O)C[C@H](Cc1ccc([N+](=O)[O-])cc1)C(=O)O

16
C5H7ClO3
C -0.4805 -1.7963 -0.4074
C -0.3392 1.1112 0.3278
H 0.2145 -1.2879 1.5469
O -1.1003 -2.8440 0.1476
C 0.8737 0.2225 0.1420
H -1.7253 -3.1770 -0.5088
O -0.7090 -1.3862 -1.5133
Cl 2.0286 -2.2152 0.3844
H 0.6868 2.9755 0.0683
C 0.5594 -1.2039 0.5221
C -0.2446 2.4993 -0.2369
H -0.2348 2.4337 -1.3254
O -1.3267 0.7035 0.8995
H 1.2063 0.2706 -0.8948
H -1.0957 3.0906 0.0850
H 1.6866 0.6035 0.7630
SMILES: CC(=O)C[C@H](Cl)C(=O)O